Torsional energies of N/C=C/C=C/[SiH3], calculated (isolated molecules, the rest relaxed at each angle, atoms numbered as in the SMILES, hydrogens last, machine-learned potential, ±0.4 kJ/mol)

C2-C3-C4-C5 angle (degrees),relative energy (kJ/mol)
0,15
30,13
60,21
90,33
120,27
150,8
180,0
210,8
240,27
270,33
300,21
330,13